# Bond strengths of CC(=O)C(=O)CC(F)(F)F (computed, isolated molecules, 298.15 K, ±0.5 kcal/mol)

| bond | radicals formed | bond dissociation enthalpy (kcal/mol) |
| --- | --- | --- |
| C-F | CC(=O)C(=O)C[C](F)F + [F] | 126.4 |
| C-H | CC(=O)C(=O)[CH]C(F)(F)F + [H] | 97.4 |
| C-H | [CH2]C(=O)C(=O)CC(F)(F)F + [H] | 95.2 |
| C-C | [CH2]C(=O)C(C)=O + F[C](F)F | 90.0 |
| C-C | [CH3] + O=[C]C(=O)CC(F)(F)F | 86.6 |
| C-C | CC(=O)[C]=O + [CH2]C(F)(F)F | 83.0 |
| C-C | C[C]=O + O=[C]CC(F)(F)F | 73.8 |